# Geometry (computed, isolated molecules, Å, at the energy minimum)

39
C11H21N3O4
H 1.6881 -1.8032 1.2448
C -1.9603 -2.2560 -2.4426
H 0.7109 4.2719 0.0907
H -0.7103 4.0480 1.1153
N 1.0358 -2.4995 0.8910
H 2.7241 2.7615 0.3721
N -2.2651 -0.9793 -3.1398
H 1.5936 -2.1402 -1.0273
H -2.7821 -2.9276 -2.6662
H 0.6028 1.9190 -0.6755
H -0.4688 -3.9192 -0.6319
C 2.3406 2.4444 1.3434
C 0.3761 3.9562 1.0801
H 0.6621 2.8185 3.5132
H -0.8749 1.7757 0.2756
H 0.7976 4.6443 1.8138
H 0.4045 -0.1835 -1.5080
H -0.4965 -3.7796 -3.1354
C 0.8174 2.5252 1.3754
H 0.1330 -2.1230 -3.0392
H -0.1758 -3.1619 2.1971
N 0.5466 0.2127 0.4961
H 2.7717 3.0955 2.1053
H 0.6582 1.1256 3.0402
O -1.3327 -0.7698 -0.5610
C 0.3059 2.1184 2.7566
H -2.5237 -2.3960 -0.2682
C 0.1100 -0.6327 -0.5561
C 0.6699 -2.0699 -0.4502
H -0.7853 2.1175 2.7841
C -0.5536 -2.8397 -2.5945
C -0.4292 -2.9178 -1.0493
C -1.7169 -2.0663 -0.9168
O -3.4389 -0.6443 -3.1594
H 0.1336 -0.1241 1.3588
O -0.1218 -2.3209 1.7393
O -1.3388 -0.3281 -3.5971
C 0.2107 1.6219 0.3004
H 2.6811 1.4263 1.5250

Structure: CC(C)(C)CN[C@@H]1O[C@@H]2[C@@H](C[C@@H]2[N+](=O)[O-])[C@@H]1NO

39
C11H21N3O4
C 0.9355 -0.3948 -1.1610
H -1.2073 4.4986 -0.4721
H 2.4105 -1.0781 1.7726
C 0.3375 -3.6063 0.3835
H -1.7255 -2.0079 -0.6238
H 2.2110 -1.9434 -0.4127
O -1.1221 -5.1357 -2.4441
C -0.4813 1.1611 0.1048
H -1.4120 0.7800 -0.3344
N 0.6526 0.9618 -0.7960
C 1.4505 -1.2730 0.0047
C 0.2355 -2.0684 0.4765
C -0.1814 -3.5237 -1.0635
H -1.6730 2.1183 2.3404
H -2.7702 2.3097 0.9681
H -1.8473 3.0740 -1.2948
H -0.3957 -4.0949 1.0198
H 0.5710 -3.5834 -1.8414
H 1.6699 -0.3578 -1.9626
O -0.2054 -1.1028 -1.6896
N 1.9901 -0.4622 1.0854
N -1.2546 -4.4827 -1.4204
O -2.2151 -4.5436 -0.6642
C -0.6504 -2.0719 -0.7835
C -0.9837 3.4700 -0.7574
H 0.8283 2.5547 2.0414
C 0.5677 3.1723 1.1808
H 0.5049 1.4885 -1.6469
H -0.2779 0.5988 1.0157
H 2.6962 1.0522 0.2491
H 1.3168 -4.0585 0.5190
H 1.4219 3.1891 0.5049
H -0.1807 -1.6491 1.3890
C -1.8660 2.6998 1.4376
H -2.0583 3.7309 1.7356
H 0.3941 4.1914 1.5294
H -0.1362 3.5058 -1.4437
C -0.6772 2.6313 0.4821
O 3.1271 0.2502 0.5717

Structure: CC(C)(C)CN[C@@H]1O[C@@H]2[C@@H](C[C@H]2[N+](=O)[O-])[C@@H]1NO

44
C16H20N6O2
H 1.5863 -2.2845 -3.4616
C -0.1390 -0.8495 -1.8971
C -0.6196 -3.2843 -2.1599
H 0.4252 2.6132 3.5545
N -1.9223 1.9111 0.1017
H 2.4595 -1.7206 -2.0360
H 0.9676 -3.5317 -0.0252
C 1.1878 -0.5517 1.2655
H -0.9378 -0.5395 0.9912
C 3.2165 1.5693 3.3218
C 0.3926 -2.2599 -1.6566
C -2.5923 2.3360 -1.0395
H -1.1467 1.8539 -2.7047
H -1.0005 1.5239 -0.0043
H -0.2619 -4.3020 -1.9945
O -4.0351 3.1389 -2.5076
C -2.4616 2.0214 1.3559
N 4.0840 0.6906 2.7758
N 3.5296 -0.2069 1.9520
H 2.1140 -3.4443 -2.2406
H -2.0048 1.8355 3.2795
H -1.5771 -3.1730 -1.6485
C 2.2297 0.1223 1.9754
C -3.8157 2.9056 -1.1964
O -3.5530 2.5208 1.5608
H -4.5879 3.1855 -0.5081
H 5.0753 0.6536 2.9279
C -0.3408 1.0848 2.2721
N -2.9406 2.7207 -3.2386
H -0.7933 -3.1587 -3.2287
H 2.4962 -1.8970 0.5653
H -1.1174 -0.7115 -1.4323
N -1.6884 1.5155 2.3802
C 0.6462 1.7406 2.9574
C 0.6018 -2.5105 -0.1550
C 1.9644 1.2301 2.8198
C -2.0913 2.2465 -2.3649
C -0.0870 -0.0585 1.4502
N 1.5360 -1.6119 0.4836
C 1.7186 -2.4377 -2.3902
H 3.5427 2.3391 3.9973
H -0.2511 -0.6677 -2.9671
H -0.3580 -2.4535 0.3631
H 0.5495 -0.1044 -1.4938

Structure: CC(C)(C)CNc1cc(NC(=O)Nc2cnoc2)cc2c[nH]nc12